**Conformers (computed, isolated molecules, atoms numbered as in the SMILES, hydrogens last, ±0.1 kcal/mol)**

NCc1ccnc(NCB(O)O)c1CC(=O)[C@@H]1CCC[C@H]1/C=N\O

conformer,shape,ΔE (kcal/mol)
1,H25-N1-C2-C3 -37°; N1-C2-C3-C4 -104°; N6-C7-N8-C9 -21°; C7-N8-C9-B10 -59°; N8-C9-B10-O11 166°; hydrogen bond O12-H···O16 2.04 Å; hydrogen bond O24-H···N1 2.06 Å,0.00
2,H25-N1-C2-C3 -173°; N1-C2-C3-C4 -110°; N6-C7-N8-C9 -14°; C7-N8-C9-B10 78°; N8-C9-B10-O11 -60°; hydrogen bond N8-H···O16 2.24 Å; hydrogen bond O11-H···N6 1.85 Å,4.55
3,H25-N1-C2-C3 -176°; N1-C2-C3-C4 113°; N6-C7-N8-C9 -8°; C7-N8-C9-B10 -168°; N8-C9-B10-O11 28°; hydrogen bond N8-H···O11 2.23 Å,5.05
4,H25-N1-C2-C3 63°; N1-C2-C3-C4 -85°; N6-C7-N8-C9 10°; C7-N8-C9-B10 167°; N8-C9-B10-O11 -10°; hydrogen bond N1-H···O16 2.22 Å,5.39
5,H25-N1-C2-C3 -56°; N1-C2-C3-C4 113°; N6-C7-N8-C9 22°; C7-N8-C9-B10 143°; N8-C9-B10-O11 -179°; hydrogen bond N8-H···O12 2.11 Å; hydrogen bond O12-H···N23 2.19 Å,6.84

NCc1ccnc2cn[nH]c12

conformer,shape,ΔE (kcal/mol)
1,H12-N1-C2-C3 174°; N1-C2-C3-C4 146°,0.00
2,H12-N1-C2-C3 70°; N1-C2-C3-C4 14°,3.28
3,H12-N1-C2-C3 -59°; N1-C2-C3-C4 102°,3.61
4,H12-N1-C2-C3 -63°; N1-C2-C3-C4 -179°,5.70

19
NCc1ccnc2cn[nH]c12 conformer 1, 0.00 kcal/mol
N 1.639 0.512 -1.869
C 0.250 0.955 -1.728
C -0.294 0.591 -0.377
C -1.206 1.371 0.305
C -1.741 0.959 1.547
N -1.431 -0.169 2.164
C -0.530 -0.932 1.517
C 0.056 -2.184 1.856
N 0.909 -2.570 0.927
N 0.890 -1.616 -0.032
C 0.051 -0.598 0.280
H 1.958 0.672 -2.814
H 2.239 1.057 -1.262
H -0.335 0.435 -2.490
H 0.106 2.027 -1.889
H -1.528 2.316 -0.113
H -2.458 1.598 2.047
H -0.114 -2.792 2.727
H 1.540 -1.631 -0.797

19
NCc1ccnc2cn[nH]c12 conformer 2, 3.28 kcal/mol
N -1.973 -1.001 -1.962
C -0.644 -1.141 -1.385
C -0.438 -0.209 -0.224
C -1.453 0.473 0.415
C -1.181 1.329 1.507
N 0.019 1.558 2.012
C 1.018 0.895 1.397
C 2.420 0.877 1.643
N 3.037 0.080 0.794
N 2.075 -0.430 -0.015
C 0.837 0.028 0.308
H -2.057 -0.111 -2.436
H -2.132 -1.720 -2.652
H 0.168 -0.975 -2.105
H -0.539 -2.168 -1.027
H -2.471 0.345 0.079
H -2.005 1.846 1.982
H 2.977 1.408 2.395
H 2.342 -1.081 -0.727

19
NCc1ccnc2cn[nH]c12 conformer 3, 3.61 kcal/mol
N -0.993 -2.527 -0.581
C 0.156 -2.026 0.174
C 0.100 -0.560 0.508
C -0.250 -0.076 1.753
C -0.353 1.311 2.003
N -0.132 2.256 1.104
C 0.220 1.800 -0.113
C 0.549 2.494 -1.313
N 0.848 1.649 -2.278
N 0.712 0.406 -1.751
C 0.345 0.440 -0.443
H -1.842 -2.364 -0.054
H -1.100 -2.013 -1.447
H 1.058 -2.240 -0.403
H 0.231 -2.601 1.096
H -0.451 -0.768 2.561
H -0.631 1.649 2.993
H 0.578 3.554 -1.490
H 0.956 -0.383 -2.319

19
NCc1ccnc2cn[nH]c12 conformer 4, 5.70 kcal/mol
N -0.023 -0.471 -2.701
C 0.967 0.136 -1.830
C 0.670 0.253 -0.349
C 1.597 0.843 0.494
C 1.369 0.978 1.876
N 0.275 0.567 2.498
C -0.637 -0.007 1.697
C -1.912 -0.557 2.005
N -2.496 -1.026 0.922
N -1.639 -0.801 -0.102
C -0.492 -0.185 0.304
H -0.197 -1.438 -2.469
H -0.892 0.040 -2.710
H 1.173 1.137 -2.210
H 1.896 -0.423 -1.943
H 2.527 1.215 0.084
H 2.124 1.447 2.493
H -2.403 -0.619 2.960
H -1.906 -1.090 -1.020

NCc1ccnnc1NN

conformer,shape,ΔE (kcal/mol)
1,H11-N1-C2-C3 66°; N1-C2-C3-C4 -124°; N7-C8-N9-N10 11°; C8-N9-N10-H18 26°; hydrogen bond N9-H···N1 2.15 Å,0.00
2,H11-N1-C2-C3 169°; N1-C2-C3-C4 -7°; N7-C8-N9-N10 -12°; C8-N9-N10-H18 91°,2.76
3,H11-N1-C2-C3 -62°; N1-C2-C3-C4 109°; N7-C8-N9-N10 13°; C8-N9-N10-H18 23°,2.80
4,H11-N1-C2-C3 -60°; N1-C2-C3-C4 3°; N7-C8-N9-N10 13°; C8-N9-N10-H18 24°,3.12
5,H11-N1-C2-C3 -60°; N1-C2-C3-C4 -92°; N7-C8-N9-N10 126°; C8-N9-N10-H18 153°,4.41

19
NCc1ccnnc1NN conformer 1, 0.00 kcal/mol
N 2.066 -1.016 -0.473
C 1.740 0.191 0.292
C 0.343 0.650 -0.001
C 0.054 1.911 -0.446
C -1.290 2.262 -0.643
N -2.291 1.431 -0.422
N -2.032 0.187 0.001
C -0.777 -0.199 0.207
N -0.571 -1.473 0.684
N -1.651 -2.384 0.711
H 2.090 -0.808 -1.463
H 2.983 -1.357 -0.217
H 2.426 1.025 0.113
H 1.805 -0.070 1.351
H 0.842 2.629 -0.630
H -1.571 3.246 -0.989
H 0.285 -1.889 0.344
H -2.313 -2.099 -0.006
H -2.138 -2.239 1.587

19
NCc1ccnnc1NN conformer 2, 2.76 kcal/mol
N 1.428 0.262 2.414
C 1.157 -0.399 1.145
C -0.035 0.197 0.451
C -0.858 1.133 1.016
C -1.919 1.635 0.248
N -2.166 1.254 -0.991
N -1.380 0.327 -1.554
C -0.363 -0.182 -0.874
N 0.433 -1.108 -1.532
N -0.016 -1.641 -2.764
H 2.107 -0.268 2.943
H 1.832 1.175 2.253
H 0.952 -1.453 1.356
H 2.001 -0.381 0.445
H -0.689 1.470 2.028
H -2.596 2.378 0.646
H 0.789 -1.840 -0.940
H 0.347 -1.037 -3.491
H -1.024 -1.523 -2.800

19
NCc1ccnnc1NN conformer 3, 2.80 kcal/mol
N -0.844 0.221 2.383
C -1.466 -0.114 1.104
C -0.507 -0.560 0.033
C -0.434 -1.850 -0.420
C 0.542 -2.175 -1.373
N 1.395 -1.296 -1.863
N 1.333 -0.024 -1.445
C 0.433 0.334 -0.541
N 0.459 1.657 -0.118
N 1.234 2.589 -0.849
H -0.385 -0.596 2.762
H -0.122 0.917 2.245
H -2.034 0.755 0.764
H -2.195 -0.906 1.274
H -1.110 -2.608 -0.046
H 0.642 -3.181 -1.756
H -0.453 2.038 0.078
H 1.352 2.222 -1.789
H 2.161 2.578 -0.444

19
NCc1ccnnc1NN conformer 4, 3.12 kcal/mol
N -0.236 2.425 -1.584
C -0.255 0.990 -1.384
C 0.004 0.478 0.013
C 0.193 1.278 1.106
C 0.440 0.670 2.347
N 0.498 -0.636 2.517
N 0.312 -1.439 1.460
C 0.081 -0.916 0.264
N -0.048 -1.801 -0.792
N -0.196 -3.180 -0.520
H -0.940 2.885 -1.024
H 0.661 2.816 -1.331
H 0.480 0.539 -2.054
H -1.229 0.621 -1.719
H 0.160 2.355 1.025
H 0.595 1.260 3.239
H -0.677 -1.506 -1.518
H -0.581 -3.270 0.416
H 0.737 -3.569 -0.460

NCc1ccnnc1OC(F)(F)F

conformer,shape,ΔE (kcal/mol)
1,H14-N1-C2-C3 77°; N1-C2-C3-C4 7°; N7-C8-O9-C10 0°; C8-O9-C10-F11 61°,0.00
2,H14-N1-C2-C3 54°; N1-C2-C3-C4 -111°; N7-C8-O9-C10 -3°; C8-O9-C10-F11 63°,0.44
3,H14-N1-C2-C3 61°; N1-C2-C3-C4 0°; N7-C8-O9-C10 -1°; C8-O9-C10-F11 62°,0.83

19
NCc1ccnnc1OC(F)(F)F conformer 1, 0.00 kcal/mol
N 0.192 -1.820 2.241
C 0.371 -0.528 1.594
C -0.226 -0.523 0.215
C -0.972 -1.545 -0.315
C -1.456 -1.401 -1.621
N -1.238 -0.339 -2.377
N -0.517 0.671 -1.868
C -0.053 0.569 -0.651
O 0.678 1.609 -0.121
C 0.911 2.733 -0.860
F -0.203 3.360 -1.196
F 1.621 3.536 -0.080
F 1.614 2.487 -1.951
H 0.849 -2.494 1.872
H 0.383 -1.739 3.229
H -0.139 0.232 2.188
H 1.413 -0.204 1.517
H -1.181 -2.428 0.270
H -2.047 -2.177 -2.087

19
NCc1ccnnc1OC(F)(F)F conformer 2, 0.44 kcal/mol
N -1.216 -1.531 -1.641
C -1.315 -1.353 -0.198
C -0.100 -0.747 0.453
C 0.742 -1.430 1.297
C 1.862 -0.764 1.808
N 2.158 0.494 1.527
N 1.344 1.178 0.710
C 0.291 0.582 0.216
O -0.544 1.286 -0.622
C -0.310 2.606 -0.884
F 0.838 2.802 -1.509
F -0.342 3.352 0.206
F -1.291 2.992 -1.685
H -0.390 -2.063 -1.878
H -1.140 -0.634 -2.100
H -2.184 -0.727 0.005
H -1.502 -2.324 0.261
H 0.544 -2.460 1.562
H 2.555 -1.259 2.472

19
NCc1ccnnc1OC(F)(F)F conformer 3, 0.83 kcal/mol
N -1.049 1.714 -2.197
C -0.706 1.385 -0.830
C -0.099 0.024 -0.584
C 0.144 -0.920 -1.549
C 0.714 -2.140 -1.161
N 1.034 -2.440 0.085
N 0.803 -1.528 1.041
C 0.272 -0.381 0.710
O 0.034 0.557 1.688
C 0.338 0.287 2.992
F 1.628 0.073 3.177
F -0.343 -0.740 3.468
F -0.008 1.368 3.673
H -1.733 1.074 -2.575
H -0.239 1.698 -2.801
H -0.015 2.140 -0.451
H -1.601 1.476 -0.213
H -0.095 -0.734 -2.587
H 0.924 -2.914 -1.886

NCc1ccnnc1O[C@@H]1CS[C@@H](Br)N1

conformer,shape,ΔE (kcal/mol)
1,H16-N1-C2-C3 78°; N1-C2-C3-C4 6°; N7-C8-O9-C10 4°; C8-O9-C10-C11 -176°,0.00
2,H16-N1-C2-C3 -56°; N1-C2-C3-C4 112°; N7-C8-O9-C10 -5°; C8-O9-C10-C11 -173°; hydrogen bond N15-H···N7 2.30 Å,1.72
3,H16-N1-C2-C3 168°; N1-C2-C3-C4 -7°; N7-C8-O9-C10 8°; C8-O9-C10-C11 -79°,3.21
4,H16-N1-C2-C3 171°; N1-C2-C3-C4 103°; N7-C8-O9-C10 -11°; C8-O9-C10-C11 -170°; hydrogen bond N15-H···N7 2.30 Å,3.37
5,H16-N1-C2-C3 69°; N1-C2-C3-C4 -103°; N7-C8-O9-C10 -10°; C8-O9-C10-C11 -173°; hydrogen bond N15-H···N7 2.27 Å,3.85

NCc1ccnnc1O[C@@H]1CS[C@H](Br)N1

conformer,shape,ΔE (kcal/mol)
1,H16-N1-C2-C3 167°; N1-C2-C3-C4 -9°; N7-C8-O9-C10 9°; C8-O9-C10-C11 177°,0.00
2,H16-N1-C2-C3 78°; N1-C2-C3-C4 6°; N7-C8-O9-C10 8°; C8-O9-C10-C11 178°,0.33
3,H16-N1-C2-C3 -57°; N1-C2-C3-C4 113°; N7-C8-O9-C10 9°; C8-O9-C10-C11 177°,0.60
4,H16-N1-C2-C3 -50°; N1-C2-C3-C4 109°; N7-C8-O9-C10 3°; C8-O9-C10-C11 -79°,2.49
5,H16-N1-C2-C3 77°; N1-C2-C3-C4 6°; N7-C8-O9-C10 0°; C8-O9-C10-C11 -78°,3.05